Calculated positions (nm), a relaxed molecule. Atoms in the order of the SMILES, hydrogens last

O=C(CC(=O)[N+](=O)[O-])c1ccc(F)cc1

atom x y z
O1 0.0025 0.1429 -0.1509
C2 -0.0335 0.0720 -0.0593
C3 -0.1514 0.1162 0.0265
C4 -0.1882 0.2564 -0.0109
O5 -0.2863 0.2966 -0.0627
N6 -0.0794 0.3601 0.0288
O7 0.0061 0.3203 0.1069
O8 -0.0896 0.4709 -0.0182
C9 0.0316 -0.0575 -0.0290
C10 -0.0134 -0.1415 0.0729
C11 0.0504 -0.2623 0.0979
C12 0.1591 -0.2964 0.0196
F13 0.2214 -0.4123 0.0434
C14 0.2064 -0.2153 -0.0824
C15 0.1417 -0.0954 -0.1064
H16 -0.2380 0.0530 0.0071
H17 -0.1258 0.1112 0.1321
H18 -0.0984 -0.1139 0.1336
H19 0.0175 -0.3290 0.1761
H20 0.2918 -0.2467 -0.1405
H21 0.1750 -0.0291 -0.1848